## Bond dissociation enthalpies, calculated (gas phase, 298.15 K, some bonds left out, machine-learned potential, ±2 kJ/mol)

### Cc1ccc(NC(=S)NS(C)=O)cc1

{"bond": "N-S", "radicals_formed": "Cc1ccc(NC([NH])=S)cc1 + C[S]=O", "bond_dissociation_enthalpy_kj_per_mol": 195.3}
{"bond": "C-S", "radicals_formed": "Cc1ccc(NC(=S)N[S]=O)cc1 + [CH3]", "bond_dissociation_enthalpy_kj_per_mol": 230.2}
{"bond": "C-N", "radicals_formed": "Cc1ccc(N[C]=S)cc1 + CS([NH])=O", "bond_dissociation_enthalpy_kj_per_mol": 320.1}
{"bond": "C-N", "radicals_formed": "Cc1ccc([NH])cc1 + CS(=O)N[C]=S", "bond_dissociation_enthalpy_kj_per_mol": 320.5}
{"bond": "N-H", "radicals_formed": "Cc1ccc(NC(=S)[N]S(C)=O)cc1 + [H]", "bond_dissociation_enthalpy_kj_per_mol": 368.0}
{"bond": "C-H", "radicals_formed": "[CH2]c1ccc(NC(=S)NS(C)=O)cc1 + [H]", "bond_dissociation_enthalpy_kj_per_mol": 374.7}
{"bond": "N-H", "radicals_formed": "Cc1ccc([N]C(=S)NS(C)=O)cc1 + [H]", "bond_dissociation_enthalpy_kj_per_mol": 378.7}
{"bond": "C-N", "radicals_formed": "Cc1cc[c]cc1 + CS(=O)NC([NH])=S", "bond_dissociation_enthalpy_kj_per_mol": 397.5}
{"bond": "C-H", "radicals_formed": "[CH2]S(=O)NC(=S)Nc1ccc(C)cc1 + [H]", "bond_dissociation_enthalpy_kj_per_mol": 430.9}
{"bond": "C-C", "radicals_formed": "[CH3] + CS(=O)NC(=S)Nc1cc[c]cc1", "bond_dissociation_enthalpy_kj_per_mol": 436.3}
{"bond": "C-H", "radicals_formed": "Cc1c[c]c(NC(=S)NS(C)=O)cc1 + [H]", "bond_dissociation_enthalpy_kj_per_mol": 462.0}
{"bond": "C-H", "radicals_formed": "Cc1[c]cc(NC(=S)NS(C)=O)cc1 + [H]", "bond_dissociation_enthalpy_kj_per_mol": 471.9}

### FC(F)(F)c1ccc(NC(=S)NC2CC2)cc1

{"bond": "C-N", "radicals_formed": "[NH]c1ccc(C(F)(F)F)cc1 + S=[C]NC1CC1", "bond_dissociation_enthalpy_kj_per_mol": 325.3}
{"bond": "C-N", "radicals_formed": "FC(F)(F)c1ccc(N[C]=S)cc1 + [NH]C1CC1", "bond_dissociation_enthalpy_kj_per_mol": 353.1}
{"bond": "C-N", "radicals_formed": "[NH]C(=S)Nc1ccc(C(F)(F)F)cc1 + [CH]1CC1", "bond_dissociation_enthalpy_kj_per_mol": 371.0}
{"bond": "N-H", "radicals_formed": "FC(F)(F)c1ccc([N]C(=S)NC2CC2)cc1 + [H]", "bond_dissociation_enthalpy_kj_per_mol": 380.2}
{"bond": "N-H", "radicals_formed": "FC(F)(F)c1ccc(NC(=S)[N]C2CC2)cc1 + [H]", "bond_dissociation_enthalpy_kj_per_mol": 388.1}
{"bond": "C-N", "radicals_formed": "FC(F)(F)c1cc[c]cc1 + [NH]C(=S)NC1CC1", "bond_dissociation_enthalpy_kj_per_mol": 393.6}
{"bond": "C-H", "radicals_formed": "FC(F)(F)c1ccc(NC(=S)N[C]2CC2)cc1 + [H]", "bond_dissociation_enthalpy_kj_per_mol": 417.4}
{"bond": "C-H", "radicals_formed": "FC(F)(F)c1c[c]c(NC(=S)NC2CC2)cc1 + [H]", "bond_dissociation_enthalpy_kj_per_mol": 450.7}
{"bond": "C-H", "radicals_formed": "FC(F)(F)c1ccc(NC(=S)NC2[CH]C2)cc1 + [H]", "bond_dissociation_enthalpy_kj_per_mol": 460.2}
{"bond": "C-C", "radicals_formed": "F[C](F)F + S=C(Nc1cc[c]cc1)NC1CC1", "bond_dissociation_enthalpy_kj_per_mol": 465.6}
{"bond": "C-H", "radicals_formed": "FC(F)(F)c1[c]cc(NC(=S)NC2CC2)cc1 + [H]", "bond_dissociation_enthalpy_kj_per_mol": 477.2}
{"bond": "C-F", "radicals_formed": "[F] + F[C](F)c1ccc(NC(=S)NC2CC2)cc1", "bond_dissociation_enthalpy_kj_per_mol": 497.3}

### FC(F)(F)c1ccc(NC(=S)NC2CCC2)cc1

{"bond": "C-N", "radicals_formed": "[NH]c1ccc(C(F)(F)F)cc1 + S=[C]NC1CCC1", "bond_dissociation_enthalpy_kj_per_mol": 325.5}
{"bond": "C-N", "radicals_formed": "[NH]C(=S)Nc1ccc(C(F)(F)F)cc1 + [CH]1CCC1", "bond_dissociation_enthalpy_kj_per_mol": 347.4}
{"bond": "C-N", "radicals_formed": "FC(F)(F)c1ccc(N[C]=S)cc1 + [NH]C1CCC1", "bond_dissociation_enthalpy_kj_per_mol": 376.1}
{"bond": "N-H", "radicals_formed": "FC(F)(F)c1ccc([N]C(=S)NC2CCC2)cc1 + [H]", "bond_dissociation_enthalpy_kj_per_mol": 379.5}
{"bond": "C-H", "radicals_formed": "FC(F)(F)c1ccc(NC(=S)N[C]2CCC2)cc1 + [H]", "bond_dissociation_enthalpy_kj_per_mol": 394.1}
{"bond": "C-N", "radicals_formed": "FC(F)(F)c1cc[c]cc1 + [NH]C(=S)NC1CCC1", "bond_dissociation_enthalpy_kj_per_mol": 397.9}
{"bond": "N-H", "radicals_formed": "FC(F)(F)c1ccc(NC(=S)[N]C2CCC2)cc1 + [H]", "bond_dissociation_enthalpy_kj_per_mol": 402.6}
{"bond": "C-H", "radicals_formed": "FC(F)(F)c1ccc(NC(=S)NC2C[CH]C2)cc1 + [H]", "bond_dissociation_enthalpy_kj_per_mol": 420.9}
{"bond": "C-H", "radicals_formed": "FC(F)(F)c1ccc(NC(=S)NC2[CH]CC2)cc1 + [H]", "bond_dissociation_enthalpy_kj_per_mol": 424.6}
{"bond": "C-C", "radicals_formed": "F[C](F)F + S=C(Nc1cc[c]cc1)NC1CCC1", "bond_dissociation_enthalpy_kj_per_mol": 462.9}
{"bond": "C-H", "radicals_formed": "FC(F)(F)c1c[c]c(NC(=S)NC2CCC2)cc1 + [H]", "bond_dissociation_enthalpy_kj_per_mol": 464.9}
{"bond": "C-H", "radicals_formed": "FC(F)(F)c1[c]cc(NC(=S)NC2CCC2)cc1 + [H]", "bond_dissociation_enthalpy_kj_per_mol": 477.3}
{"bond": "C-F", "radicals_formed": "[F] + F[C](F)c1ccc(NC(=S)NC2CCC2)cc1", "bond_dissociation_enthalpy_kj_per_mol": 497.7}

### FC(F)NC(=S)NCc1ccccc1

{"bond": "C-N", "radicals_formed": "[NH]C(=S)NC(F)F + [CH2]c1ccccc1", "bond_dissociation_enthalpy_kj_per_mol": 287.0}
{"bond": "C-H", "radicals_formed": "FC(F)NC(=S)N[CH]c1ccccc1 + [H]", "bond_dissociation_enthalpy_kj_per_mol": 355.7}
{"bond": "C-N", "radicals_formed": "F[CH]F + [NH]C(=S)NCc1ccccc1", "bond_dissociation_enthalpy_kj_per_mol": 371.1}
{"bond": "C-N", "radicals_formed": "[NH]C(F)F + S=[C]NCc1ccccc1", "bond_dissociation_enthalpy_kj_per_mol": 385.0}
{"bond": "C-N", "radicals_formed": "FC(F)N[C]=S + [NH]Cc1ccccc1", "bond_dissociation_enthalpy_kj_per_mol": 388.8}
{"bond": "C-C", "radicals_formed": "[CH2]NC(=S)NC(F)F + [c]1ccccc1", "bond_dissociation_enthalpy_kj_per_mol": 400.9}
{"bond": "N-H", "radicals_formed": "FC(F)[N]C(=S)NCc1ccccc1 + [H]", "bond_dissociation_enthalpy_kj_per_mol": 405.2}
{"bond": "N-H", "radicals_formed": "FC(F)NC(=S)[N]Cc1ccccc1 + [H]", "bond_dissociation_enthalpy_kj_per_mol": 410.4}
{"bond": "C-H", "radicals_formed": "F[C](F)NC(=S)NCc1ccccc1 + [H]", "bond_dissociation_enthalpy_kj_per_mol": 424.0}
{"bond": "C-H", "radicals_formed": "FC(F)NC(=S)NCc1[c]cccc1 + [H]", "bond_dissociation_enthalpy_kj_per_mol": 472.2}
{"bond": "C-H", "radicals_formed": "FC(F)NC(=S)NCc1c[c]ccc1 + [H]", "bond_dissociation_enthalpy_kj_per_mol": 472.9}
{"bond": "C-H", "radicals_formed": "FC(F)NC(=S)NCc1cc[c]cc1 + [H]", "bond_dissociation_enthalpy_kj_per_mol": 474.0}
{"bond": "C-F", "radicals_formed": "[F] + F[CH]NC(=S)NCc1ccccc1", "bond_dissociation_enthalpy_kj_per_mol": 497.6}

### FCNC(=S)Nc1ccccc1

{"bond": "C-N", "radicals_formed": "FCN[C]=S + [NH]c1ccccc1", "bond_dissociation_enthalpy_kj_per_mol": 329.1}
{"bond": "C-N", "radicals_formed": "[CH2]F + [NH]C(=S)Nc1ccccc1", "bond_dissociation_enthalpy_kj_per_mol": 356.4}
{"bond": "C-N", "radicals_formed": "[NH]CF + S=[C]Nc1ccccc1", "bond_dissociation_enthalpy_kj_per_mol": 369.3}
{"bond": "N-H", "radicals_formed": "FCNC(=S)[N]c1ccccc1 + [H]", "bond_dissociation_enthalpy_kj_per_mol": 379.1}
{"bond": "C-N", "radicals_formed": "[NH]C(=S)NCF + [c]1ccccc1", "bond_dissociation_enthalpy_kj_per_mol": 394.4}
{"bond": "C-H", "radicals_formed": "F[CH]NC(=S)Nc1ccccc1 + [H]", "bond_dissociation_enthalpy_kj_per_mol": 411.8}
{"bond": "N-H", "radicals_formed": "FC[N]C(=S)Nc1ccccc1 + [H]", "bond_dissociation_enthalpy_kj_per_mol": 415.8}
{"bond": "C-F", "radicals_formed": "[F] + [CH2]NC(=S)Nc1ccccc1", "bond_dissociation_enthalpy_kj_per_mol": 454.7}
{"bond": "C-H", "radicals_formed": "FCNC(=S)Nc1[c]cccc1 + [H]", "bond_dissociation_enthalpy_kj_per_mol": 462.6}
{"bond": "C-H", "radicals_formed": "FCNC(=S)Nc1c[c]ccc1 + [H]", "bond_dissociation_enthalpy_kj_per_mol": 472.6}
{"bond": "C-H", "radicals_formed": "FCNC(=S)Nc1cc[c]cc1 + [H]", "bond_dissociation_enthalpy_kj_per_mol": 474.7}

### FNC(=S)Nc1ccc(F)cc1

{"bond": "F-N", "radicals_formed": "[F] + [NH]C(=S)Nc1ccc(F)cc1", "bond_dissociation_enthalpy_kj_per_mol": 248.2}
{"bond": "C-N", "radicals_formed": "[NH]F + Fc1ccc(N[C]=S)cc1", "bond_dissociation_enthalpy_kj_per_mol": 315.7}
{"bond": "N-H", "radicals_formed": "F[N]C(=S)Nc1ccc(F)cc1 + [H]", "bond_dissociation_enthalpy_kj_per_mol": 362.2}
{"bond": "N-H", "radicals_formed": "FNC(=S)[N]c1ccc(F)cc1 + [H]", "bond_dissociation_enthalpy_kj_per_mol": 393.4}
{"bond": "C-N", "radicals_formed": "[NH]C(=S)NF + Fc1cc[c]cc1", "bond_dissociation_enthalpy_kj_per_mol": 409.2}
{"bond": "C-H", "radicals_formed": "FNC(=S)Nc1[c]cc(F)cc1 + [H]", "bond_dissociation_enthalpy_kj_per_mol": 457.6}
{"bond": "C-H", "radicals_formed": "FNC(=S)Nc1c[c]c(F)cc1 + [H]", "bond_dissociation_enthalpy_kj_per_mol": 482.8}
{"bond": "C-F", "radicals_formed": "FNC(=S)Nc1cc[c]cc1 + [F]", "bond_dissociation_enthalpy_kj_per_mol": 528.4}

### Fc1ccc(NC(=S)NC2CO2)cc1

{"bond": "C-N", "radicals_formed": "[NH]c1ccc(F)cc1 + S=[C]NC1CO1", "bond_dissociation_enthalpy_kj_per_mol": 322.4}
{"bond": "C-N", "radicals_formed": "Fc1ccc(N[C]=S)cc1 + [NH]C1CO1", "bond_dissociation_enthalpy_kj_per_mol": 359.3}
{"bond": "C-N", "radicals_formed": "[NH]C(=S)Nc1ccc(F)cc1 + [CH]1CO1", "bond_dissociation_enthalpy_kj_per_mol": 367.2}
{"bond": "N-H", "radicals_formed": "Fc1ccc([N]C(=S)NC2CO2)cc1 + [H]", "bond_dissociation_enthalpy_kj_per_mol": 375.7}
{"bond": "C-N", "radicals_formed": "Fc1cc[c]cc1 + [NH]C(=S)NC1CO1", "bond_dissociation_enthalpy_kj_per_mol": 396.0}
{"bond": "N-H", "radicals_formed": "Fc1ccc(NC(=S)[N]C2CO2)cc1 + [H]", "bond_dissociation_enthalpy_kj_per_mol": 401.9}
{"bond": "C-H", "radicals_formed": "Fc1ccc(NC(=S)N[C]2CO2)cc1 + [H]", "bond_dissociation_enthalpy_kj_per_mol": 423.6}
{"bond": "C-H", "radicals_formed": "Fc1ccc(NC(=S)NC2[CH]O2)cc1 + [H]", "bond_dissociation_enthalpy_kj_per_mol": 426.4}
{"bond": "C-H", "radicals_formed": "Fc1c[c]c(NC(=S)NC2CO2)cc1 + [H]", "bond_dissociation_enthalpy_kj_per_mol": 469.6}
{"bond": "C-H", "radicals_formed": "Fc1[c]cc(NC(=S)NC2CO2)cc1 + [H]", "bond_dissociation_enthalpy_kj_per_mol": 483.0}
{"bond": "C-F", "radicals_formed": "[F] + S=C(Nc1cc[c]cc1)NC1CO1", "bond_dissociation_enthalpy_kj_per_mol": 528.4}

### N#CCNC(=S)NCc1ccccc1

{"bond": "C-N", "radicals_formed": "N#CCNC([NH])=S + [CH2]c1ccccc1", "bond_dissociation_enthalpy_kj_per_mol": 290.7}
{"bond": "C-N", "radicals_formed": "[CH2]C#N + [NH]C(=S)NCc1ccccc1", "bond_dissociation_enthalpy_kj_per_mol": 296.0}
{"bond": "C-H", "radicals_formed": "N#CCNC(=S)N[CH]c1ccccc1 + [H]", "bond_dissociation_enthalpy_kj_per_mol": 354.1}
{"bond": "C-H", "radicals_formed": "N#C[CH]NC(=S)NCc1ccccc1 + [H]", "bond_dissociation_enthalpy_kj_per_mol": 355.8}
{"bond": "C-N", "radicals_formed": "N#CC[NH] + S=[C]NCc1ccccc1", "bond_dissociation_enthalpy_kj_per_mol": 380.3}
{"bond": "C-N", "radicals_formed": "N#CCN[C]=S + [NH]Cc1ccccc1", "bond_dissociation_enthalpy_kj_per_mol": 390.0}
{"bond": "C-C", "radicals_formed": "[CH2]NC(=S)NCC#N + [c]1ccccc1", "bond_dissociation_enthalpy_kj_per_mol": 402.1}
{"bond": "N-H", "radicals_formed": "N#CC[N]C(=S)NCc1ccccc1 + [H]", "bond_dissociation_enthalpy_kj_per_mol": 409.2}
{"bond": "N-H", "radicals_formed": "N#CCNC(=S)[N]Cc1ccccc1 + [H]", "bond_dissociation_enthalpy_kj_per_mol": 409.7}
{"bond": "C-C", "radicals_formed": "[C]#N + [CH2]NC(=S)NCc1ccccc1", "bond_dissociation_enthalpy_kj_per_mol": 459.3}
{"bond": "C-H", "radicals_formed": "N#CCNC(=S)NCc1c[c]ccc1 + [H]", "bond_dissociation_enthalpy_kj_per_mol": 472.3}
{"bond": "C-H", "radicals_formed": "N#CCNC(=S)NCc1[c]cccc1 + [H]", "bond_dissociation_enthalpy_kj_per_mol": 472.9}
{"bond": "C-H", "radicals_formed": "N#CCNC(=S)NCc1cc[c]cc1 + [H]", "bond_dissociation_enthalpy_kj_per_mol": 473.8}